## Reaction enthalpies from bond strengths, computed (gas phase, 298.15 K, bond dissociation enthalpies in kJ/mol, ±3 kJ/mol)

O=S(=O)(NCS)c1cccc(-c2ccccc2)c1 + CCl (chloromethane) -> C (methane) + O=S(=O)(NCS)c1cc(Cl)cc(-c2ccccc2)c1: ΔH -18.1 kJ/mol
  broken: H-C in O=S(=O)(NCS)c1cccc(-c2ccccc2)c1 473.3, C-Cl in CCl (chloromethane) 349.7
  formed: H-C in C (methane) 438.0, C-Cl in O=S(=O)(NCS)c1cc(Cl)cc(-c2ccccc2)c1 403.1

CC(=O)CCC(=O)OC(C)CCC(C)=O + O (water) -> CC(=O)CCO + CCOC(=O)CCC(C)=O: ΔH 63.2 kJ/mol
  broken: C-C in CC(=O)CCC(=O)OC(C)CCC(C)=O 379.7, O-H in O (water) 496.4
  formed: C-O in CC(=O)CCO 403.1, C-H in CCOC(=O)CCC(C)=O 409.8